Conformers (computed, gas phase, atoms numbered as in the SMILES, hydrogens last, from a machine-learned potential, ±0.004 eV)

OCCc1nnnn1CCC[C@@H]1CSC[C@@H]2CC[C@H]12:

conformer,shape,energy above the lowest (eV)
1,H20-O1-C2-C3 -69°; O1-C2-C3-C4 62°; C2-C3-C4-N5 -5°; N7-N8-C9-C10 96°; N8-C9-C10-C11 -62°; hydrogen bond O1-H···N5 2.16 Å,0.000
2,H20-O1-C2-C3 -164°; O1-C2-C3-C4 68°; C2-C3-C4-N5 74°; N7-N8-C9-C10 -76°; N8-C9-C10-C11 179°,0.047
3,H20-O1-C2-C3 -66°; O1-C2-C3-C4 64°; C2-C3-C4-N5 -15°; N7-N8-C9-C10 53°; N8-C9-C10-C11 56°; hydrogen bond O1-H···N5 2.12 Å,0.100
4,H20-O1-C2-C3 68°; O1-C2-C3-C4 -63°; C2-C3-C4-N5 10°; N7-N8-C9-C10 72°; N8-C9-C10-C11 61°; hydrogen bond O1-H···N5 2.13 Å,0.101
5,H20-O1-C2-C3 -170°; O1-C2-C3-C4 66°; C2-C3-C4-N5 87°; N7-N8-C9-C10 96°; N8-C9-C10-C11 -56°,0.150

OCCc1noc(O)n1:

conformer,shape,energy above the lowest (eV)
1,H10-O1-C2-C3 -53°; O1-C2-C3-C4 70°; C2-C3-C4-N5 130°; O6-C7-O8-H15 179°; hydrogen bond O1-H···N9 2.12 Å,0.000
2,H10-O1-C2-C3 -68°; O1-C2-C3-C4 65°; C2-C3-C4-N5 -6°; O6-C7-O8-H15 -180°; hydrogen bond O1-H···N5 2.21 Å,0.001
3,H10-O1-C2-C3 -56°; O1-C2-C3-C4 70°; C2-C3-C4-N5 135°; O6-C7-O8-H15 0°; hydrogen bond O1-H···N9 2.12 Å,0.048
4,H10-O1-C2-C3 -56°; O1-C2-C3-C4 -57°; C2-C3-C4-N5 117°; O6-C7-O8-H15 -179°,0.081
5,H10-O1-C2-C3 72°; O1-C2-C3-C4 180°; C2-C3-C4-N5 -115°; O6-C7-O8-H15 -180°,0.102

15
OCCc1noc(O)n1 conformer 1, 0.000 eV
O 1.5034 1.7485 -0.2487
C 1.5517 0.8907 0.8714
C 0.1618 0.5131 1.3769
C -0.5403 -0.3836 0.4215
N -1.1129 -1.4930 0.7914
O -1.6265 -2.0183 -0.4274
C -1.2761 -1.1494 -1.3531
O -1.6475 -1.4402 -2.5830
N -0.6118 -0.1191 -0.9338
H 0.9359 1.3303 -0.9051
H 2.0810 1.4331 1.6514
H 2.1205 -0.0178 0.6488
H 0.2257 0.0061 2.3385
H -0.4210 1.4261 1.5051
H -1.3439 -0.7266 -3.1538

15
OCCc1noc(O)n1 conformer 2, 0.001 eV
O 2.2072 1.4474 0.1893
C 1.3490 1.1302 1.2655
C -0.1037 0.9923 0.8356
C -0.3315 -0.1462 -0.0952
N 0.6515 -0.8570 -0.5736
O 0.0055 -1.8084 -1.3995
C -1.2815 -1.5271 -1.2939
O -2.0911 -2.3025 -1.9859
N -1.5826 -0.5318 -0.5244
H 2.2355 0.6746 -0.3827
H 1.6744 0.2149 1.7668
H 1.4322 1.9497 1.9756
H -0.4323 1.9076 0.3410
H -0.7445 0.8485 1.7072
H -2.9884 -1.9922 -1.8257

15
OCCc1noc(O)n1 conformer 3, 0.048 eV
O -0.9072 1.6942 -1.4853
C 0.0420 0.7421 -1.9111
C 1.1192 0.4840 -0.8603
C 0.5730 -0.2564 0.3077
N 1.1905 -1.2692 0.8463
O 0.3086 -1.6575 1.8960
C -0.7168 -0.8205 1.8198
O -1.7033 -0.9606 2.6824
N -0.6408 0.0663 0.8848
H -1.2788 1.3763 -0.6548
H 0.5069 1.1504 -2.8058
H -0.4394 -0.2025 -2.1846
H 1.5094 1.4454 -0.5234
H 1.9418 -0.0935 -1.2797
H -1.5050 -1.6986 3.2680

15
OCCc1noc(O)n1 conformer 4, 0.081 eV
O 1.2060 -1.2351 -1.5715
C 1.3750 0.1535 -1.3627
C 1.2597 0.5392 0.1070
C -0.0401 0.1080 0.6799
N -0.1094 -0.7556 1.6522
O -1.5077 -0.8962 1.8614
C -2.0668 -0.0925 0.9757
O -3.3855 -0.0616 0.9860
N -1.2536 0.5638 0.2130
H 1.8480 -1.7061 -1.0363
H 2.3369 0.4978 -1.7503
H 0.5846 0.6360 -1.9328
H 1.3524 1.6223 0.2000
H 2.0608 0.0812 0.6875
H -3.6602 0.5454 0.2910

OCCc1noc(OC(F)(F)F)n1:

conformer,shape,energy above the lowest (eV)
1,H14-O1-C2-C3 56°; O1-C2-C3-C4 -71°; C2-C3-C4-N5 -132°; O6-C7-O8-C9 -178°; C7-O8-C9-F10 61°; hydrogen bond O1-H···N13 2.15 Å,0.000
2,H14-O1-C2-C3 -70°; O1-C2-C3-C4 64°; C2-C3-C4-N5 -4°; O6-C7-O8-C9 178°; C7-O8-C9-F10 62°; hydrogen bond O1-H···N5 2.24 Å,0.005
3,H14-O1-C2-C3 -173°; O1-C2-C3-C4 63°; C2-C3-C4-N5 -125°; O6-C7-O8-C9 -179°; C7-O8-C9-F10 180°,0.064
4,H14-O1-C2-C3 -57°; O1-C2-C3-C4 71°; C2-C3-C4-N5 134°; O6-C7-O8-C9 1°; C7-O8-C9-F10 60°; hydrogen bond O1-H···N13 2.15 Å,0.067
5,H14-O1-C2-C3 -60°; O1-C2-C3-C4 -57°; C2-C3-C4-N5 117°; O6-C7-O8-C9 176°; C7-O8-C9-F10 -179°,0.068

18
OCCc1noc(OC(F)(F)F)n1 conformer 1, 0.000 eV
O 0.1738 0.5403 -2.4733
C 0.2620 1.7683 -1.7853
C 1.2086 1.7027 -0.5885
C 0.6404 0.8832 0.5125
N 0.6138 1.2838 1.7512
O -0.0234 0.2134 2.4314
C -0.2947 -0.6684 1.4919
O -0.9162 -1.7594 1.9449
C -1.2032 -2.7579 1.0369
F -0.1072 -3.2373 0.4837
F -1.7970 -3.7071 1.7223
F -2.0142 -2.3315 0.0883
N 0.0670 -0.3597 0.2953
H -0.0931 -0.1326 -1.8388
H -0.7245 2.1113 -1.4570
H 0.6455 2.4919 -2.5010
H 1.4121 2.6993 -0.1996
H 2.1503 1.2596 -0.9149

18
OCCc1noc(OC(F)(F)F)n1 conformer 2, 0.005 eV
O -3.1677 1.2409 0.3829
C -2.2752 1.8346 -0.5366
C -0.8183 1.6743 -0.1283
C -0.3694 0.2563 -0.1127
N -1.1794 -0.7363 -0.3528
O -0.3580 -1.8794 -0.2323
C 0.8353 -1.3969 0.0666
O 1.7636 -2.3445 0.2191
C 3.0528 -1.9418 0.5009
F 3.1198 -1.2995 1.6494
F 3.7630 -3.0446 0.5771
F 3.5401 -1.1745 -0.4534
N 0.9322 -0.1183 0.1636
H -3.0647 0.2882 0.3055
H -2.5194 2.8939 -0.5596
H -2.4238 1.4325 -1.5421
H -0.6595 2.0910 0.8673
H -0.1714 2.2240 -0.8144

18
OCCc1noc(OC(F)(F)F)n1 conformer 3, 0.064 eV
O -1.2454 2.4406 -0.6921
C -1.5906 1.2549 -1.3887
C -0.3058 0.6757 -1.9473
C 0.6289 0.2897 -0.8591
N 1.8518 0.7304 -0.7947
O 2.3600 0.1162 0.3791
C 1.3537 -0.6004 0.8409
O 1.6445 -1.2615 1.9678
C 0.6636 -2.0602 2.5102
F 1.1900 -2.5960 3.5896
F -0.4031 -1.3626 2.8492
F 0.3038 -3.0208 1.6808
N 0.2616 -0.5665 0.1636
H -2.0232 2.7691 -0.2396
H -2.2762 1.4681 -2.2118
H -2.0586 0.5296 -0.7197
H 0.1866 1.4032 -2.5893
H -0.5418 -0.2097 -2.5390

18
OCCc1noc(OC(F)(F)F)n1 conformer 4, 0.067 eV
O 1.2913 -1.3831 2.4169
C 0.4617 -0.3057 2.7909
C 0.7018 0.9377 1.9373
C 0.1908 0.7552 0.5535
N -0.5194 1.6603 -0.0584
O -0.7931 1.0605 -1.3196
C -0.2106 -0.1217 -1.2662
O -0.2859 -0.9580 -2.3061
C -0.9596 -0.5672 -3.4433
F -0.4198 0.5115 -3.9796
F -2.2337 -0.3293 -3.1943
F -0.8600 -1.5688 -4.2846
N 0.4114 -0.4004 -0.1742
H 1.1297 -1.5647 1.4853
H 0.7035 -0.0780 3.8264
H -0.5958 -0.5851 2.7472
H 0.2126 1.8092 2.3701
H 1.7752 1.1276 1.8988

OCCc1nsc(CCO)n1:

conformer,shape,energy above the lowest (eV)
1,H12-O1-C2-C3 66°; O1-C2-C3-C4 -65°; C2-C3-C4-N5 9°; S6-C7-C8-C9 150°; C7-C8-C9-O10 67°; hydrogen bond O1-H···N5 2.17 Å; hydrogen bond O10-H···N11 2.09 Å,0.000
2,H12-O1-C2-C3 54°; O1-C2-C3-C4 -71°; C2-C3-C4-N5 -147°; S6-C7-C8-C9 169°; C7-C8-C9-O10 -63°; hydrogen bond O1-H···N11 2.09 Å,0.071
3,H12-O1-C2-C3 -50°; O1-C2-C3-C4 70°; C2-C3-C4-N5 133°; S6-C7-C8-C9 -103°; C7-C8-C9-O10 66°; hydrogen bond O1-H···N11 2.07 Å,0.091
4,H12-O1-C2-C3 -49°; O1-C2-C3-C4 69°; C2-C3-C4-N5 133°; S6-C7-C8-C9 -111°; C7-C8-C9-O10 66°; hydrogen bond O1-H···N11 2.05 Å,0.093
5,H12-O1-C2-C3 -51°; O1-C2-C3-C4 69°; C2-C3-C4-N5 134°; S6-C7-C8-C9 92°; C7-C8-C9-O10 -67°; hydrogen bond O1-H···N11 2.05 Å,0.098